Conformers (computed, gas phase, atoms numbered as in the SMILES, hydrogens last, from a machine-learned potential, ±0.1 kcal/mol):

CS/C=C\N(C)CCCO

conformer,shape,ΔE (kcal/mol)
1,C1-S2-C3-C4 158°; C3-C4-N5-C6 -162°; C4-N5-C7-C8 -162°; N5-C7-C8-C9 61°; C7-C8-C9-O10 -69°,0.00
2,C1-S2-C3-C4 126°; C3-C4-N5-C6 171°; C4-N5-C7-C8 -125°; N5-C7-C8-C9 67°; C7-C8-C9-O10 70°,0.10
3,C1-S2-C3-C4 -42°; C3-C4-N5-C6 -57°; C4-N5-C7-C8 -70°; N5-C7-C8-C9 -65°; C7-C8-C9-O10 67°,0.61
4,C1-S2-C3-C4 -43°; C3-C4-N5-C6 -54°; C4-N5-C7-C8 -157°; N5-C7-C8-C9 63°; C7-C8-C9-O10 -67°,0.87

C=CC1=C[C@H](c2ccc(Cl)cc2)C1

conformer,shape,ΔE (kcal/mol)
1,C1-C2-C3-C4 -180°; C4-C5-C6-C7 -40°,0.00
2,C1-C2-C3-C4 1°; C4-C5-C6-C7 -39°,2.75